**Reaction energies, computed (gas phase, 298.15 K, machine-learned potential, ±2 kJ/mol)**

reaction: type; reaction enthalpy (kJ/mol); Gibbs energy of reaction (kJ/mol)
NNC1CCSC1 + OO (hydrogen peroxide) → NNC1CCS(=O)C1 + O (water): oxidation of the sulfur atom with hydrogen peroxide; -212.2; -208.1
NNC1CCSC1 + ClCl (chlorine) → NNC1CSCC1Cl + Cl (hydrogen chloride): chlorination of a saturated carbon; -129.0; -128.0
Nc1cc[nH]c1 + ClCl (chlorine) → Nc1c[nH]c(Cl)c1 + Cl (hydrogen chloride): chlorination of the aromatic ring; -114.4; -113.1
Nc1cc[nH]c1 + O[N+](=O)[O-] (nitric acid) → Nc1cc[nH]c1[N+](=O)[O-] + O (water): nitration of the aromatic ring with nitric acid; -158.4; -149.4
O=C(O)CC#CCc1ccccc1 + ClCl (chlorine) → O=C(O)C(Cl)C#CCc1ccccc1 + Cl (hydrogen chloride): chlorination of a saturated carbon; -93.9; -91.3
O=C(O)CC#CCc1ccccc1 + ClCl (chlorine) → O=C(O)CC#CCc1ccccc1Cl + Cl (hydrogen chloride): chlorination of the aromatic ring; -134.1; -130.1